## Computed vibrations of C1CC[C@]2(O[C@H]3CCSC3)CCCOC[C@H]2C1, C14H24O2S (gas phase, harmonic)

Vibrational wavenumbers, cm⁻¹: 41, 58, 73, 81, 120, 127, 140, 177, 202, 242, 261, 284, 312, 346, 357, 383, 398, 420, 448, 488, 494, 500, 518, 545, 594, 604, 697, 726, 778, 805, 827, 844, 854, 875, 892, 905, 908, 910, 952, 962, 985, 990, 1007, 1014, 1036, 1042, 1070, 1080, 1086, 1104, 1108, 1120, 1122, 1135, 1155, 1176, 1180, 1190, 1208, 1220, 1236, 1243, 1246, 1266, 1296, 1300, 1309, 1315, 1319, 1323, 1342, 1356, 1371, 1376, 1380, 1385, 1395, 1397, 1398, 1406, 1416, 1432, 1479, 1480, 1486, 1486, 1491, 1494, 1498, 1505, 1510, 1524, 1526, 2980, 3015, 3016, 3021, 3026, 3032, 3038, 3040, 3041, 3043, 3052, 3062, 3063, 3069, 3071, 3073, 3079, 3080, 3089, 3090, 3096, 3108, 3130, 3131
Zero-point energy: 967 kJ/mol
Entropy at 298.15 K (vibrations below 60 cm^-1 counted as 60): 530.6 J/(mol K)
Rotational constants (GHz): 0.607, 0.313, 0.240